Calculated positions (Å), relaxed molecules. Atoms in the order of the SMILES, hydrogens last

**NC(=O)[C@](N)(O)Cc1cccs1**

| atom | x (Å) | y (Å) | z (Å) |
| --- | --- | --- | --- |
| N1 | -0.846 | -2.507 | 1.913 |
| C2 | -0.744 | -1.200 | 2.212 |
| O3 | -1.271 | -0.662 | 3.173 |
| C4 | 0.049 | -0.354 | 1.202 |
| N5 | 1.116 | -1.129 | 0.627 |
| O6 | 0.527 | 0.778 | 1.894 |
| C7 | -0.929 | 0.079 | 0.093 |
| C8 | -0.268 | 0.870 | -0.989 |
| C9 | -0.015 | 0.458 | -2.272 |
| C10 | 0.634 | 1.445 | -3.061 |
| C11 | 0.860 | 2.594 | -2.359 |
| S12 | 0.306 | 2.475 | -0.746 |
| H13 | -1.333 | -3.113 | 2.547 |
| H14 | -0.249 | -2.877 | 1.195 |
| H15 | 1.870 | -1.203 | 1.299 |
| H16 | 1.482 | -0.644 | -0.183 |
| H17 | -0.041 | 0.860 | 2.673 |
| H18 | -1.375 | -0.808 | -0.358 |
| H19 | -1.724 | 0.651 | 0.571 |
| H20 | -0.301 | -0.520 | -2.633 |
| H21 | 0.914 | 1.310 | -4.094 |
| H22 | 1.336 | 3.497 | -2.701 |

Bonds of each atom but hydrogen, with their lengths:
N1: C2 1.345, H13 1.003, H14 1.004
C2: N1 1.345, O3 1.221, C4 1.538
O3: C2 1.221
C4: C2 1.538, N5 1.439, O6 1.410, C7 1.541
N5: C4 1.439, H15 1.013, H16 1.013
O6: C4 1.410, H17 0.968
C7: C4 1.541, C8 1.494, H18 1.090, H19 1.090
C8: C7 1.494, C9 1.371, S12 1.722
C9: C8 1.371, C10 1.421, H20 1.081
C10: C9 1.421, C11 1.365, H21 1.079
C11: C10 1.365, S12 1.710, H22 1.077
S12: C8 1.722, C11 1.710

Angles: N1–C2–O3 125°, N1–C2–C4 115°, O3–C2–C4 120°, C2–C4–N5 110°, C2–C4–O6 107°, C2–C4–C7 107°, N5–C4–O6 112°, N5–C4–C7 110°, O6–C4–C7 110°, C4–C7–C8 113°, C7–C8–C9 127°, C7–C8–S12 123°, C9–C8–S12 111°, C8–C9–C10 113°, C9–C10–C11 112°, C10–C11–S12 112°, C8–S12–C11 92°

**C=C[C@@H]1C=C[C@H](C)C=C1**

| atom | x (Å) | y (Å) | z (Å) |
| --- | --- | --- | --- |
| C1 | -0.485 | -0.029 | 3.451 |
| C2 | -0.099 | 0.178 | 2.193 |
| C3 | -0.693 | -0.520 | 0.995 |
| C4 | 0.359 | -1.334 | 0.294 |
| C5 | 0.733 | -1.136 | -0.970 |
| C6 | 0.160 | -0.079 | -1.864 |
| C7 | 1.258 | 0.879 | -2.342 |
| C8 | -0.947 | 0.674 | -1.193 |
| C9 | -1.327 | 0.481 | 0.071 |
| H10 | -1.272 | -0.735 | 3.685 |
| H11 | -0.027 | 0.498 | 4.275 |
| H12 | 0.691 | 0.889 | 1.976 |
| H13 | -1.470 | -1.195 | 1.371 |
| H14 | 0.836 | -2.109 | 0.881 |
| H15 | 1.510 | -1.762 | -1.395 |
| H16 | -0.249 | -0.568 | -2.755 |
| H17 | 1.713 | 1.382 | -1.488 |
| H18 | 0.849 | 1.636 | -3.010 |
| H19 | 2.038 | 0.336 | -2.876 |
| H20 | -1.449 | 1.429 | -1.787 |
| H21 | -2.129 | 1.080 | 0.488 |

Bonds of each atom but hydrogen, with their lengths:
C1: C2 1.332, H10 1.083, H11 1.080
C2: C1 1.332, C3 1.508, H12 1.085
C3: C2 1.508, C4 1.504, C9 1.503, H13 1.096
C4: C3 1.504, C5 1.333, H14 1.083
C5: C4 1.333, C6 1.498, H15 1.085
C6: C5 1.498, C7 1.534, C8 1.498, H16 1.096
C7: C6 1.534, H17 1.091, H18 1.089, H19 1.090
C8: C6 1.498, C9 1.334, H20 1.084
C9: C3 1.503, C8 1.334, H21 1.084

Angles: C1–C2–C3 124°, C2–C3–C4 110°, C2–C3–C9 110°, C4–C3–C9 112°, C3–C4–C5 124°, C4–C5–C6 124°, C5–C6–C7 111°, C5–C6–C8 112°, C7–C6–C8 111°, C6–C8–C9 124°, C3–C9–C8 124°

**CC(C)[C@](N)(O)CC(N)=O**

| atom | x (Å) | y (Å) | z (Å) |
| --- | --- | --- | --- |
| C1 | -0.290 | 1.907 | -1.251 |
| C2 | 0.012 | 1.547 | 0.200 |
| C3 | 1.470 | 1.844 | 0.532 |
| C4 | -0.394 | 0.113 | 0.565 |
| N5 | -1.810 | -0.055 | 0.291 |
| O6 | -0.077 | -0.037 | 1.943 |
| C7 | 0.372 | -0.935 | -0.249 |
| C8 | -0.048 | -2.348 | 0.091 |
| N9 | 0.135 | -3.265 | -0.886 |
| O10 | -0.499 | -2.663 | 1.185 |
| H11 | 0.393 | 1.397 | -1.932 |
| H12 | -1.308 | 1.646 | -1.527 |
| H13 | -0.150 | 2.978 | -1.401 |
| H14 | -0.610 | 2.174 | 0.848 |
| H15 | 1.700 | 1.591 | 1.563 |
| H16 | 2.142 | 1.286 | -0.123 |
| H17 | 1.675 | 2.903 | 0.376 |
| H18 | -2.117 | -0.946 | 0.664 |
| H19 | -2.322 | 0.657 | 0.798 |
| H20 | -0.257 | -0.963 | 2.152 |
| H21 | 0.234 | -0.758 | -1.314 |
| H22 | 1.436 | -0.853 | -0.021 |
| H23 | -0.119 | -4.218 | -0.701 |
| H24 | 0.433 | -3.001 | -1.803 |

Bonds of each atom but hydrogen, with their lengths:
C1: C2 1.525, H11 1.091, H12 1.087, H13 1.090
C2: C1 1.525, C3 1.525, C4 1.534, H14 1.095
C3: C2 1.525, H15 1.086, H16 1.092, H17 1.090
C4: C2 1.534, N5 1.452, O6 1.422, C7 1.532
N5: C4 1.452, H18 1.014, H19 1.013
O6: C4 1.422, H20 0.966
C7: C4 1.532, C8 1.513, H21 1.088, H22 1.091
C8: C7 1.513, N9 1.352, O10 1.225
N9: C8 1.352, H23 1.003, H24 1.000
O10: C8 1.225

Angles: C1–C2–C3 111°, C1–C2–C4 113°, C3–C2–C4 113°, C2–C4–N5 109°, C2–C4–O6 106°, C2–C4–C7 112°, N5–C4–O6 113°, N5–C4–C7 108°, O6–C4–C7 109°, C4–C7–C8 112°, C7–C8–N9 116°, C7–C8–O10 123°, N9–C8–O10 121°

**N#Cc1ccc([C@H]2CC[C@@H]2O)cc1**

| atom | x (Å) | y (Å) | z (Å) |
| --- | --- | --- | --- |
| N1 | -2.679 | -4.184 | -2.793 |
| C2 | -2.121 | -3.378 | -2.176 |
| C3 | -1.430 | -2.380 | -1.414 |
| C4 | -0.037 | -2.404 | -1.336 |
| C5 | 0.626 | -1.434 | -0.598 |
| C6 | -0.083 | -0.435 | 0.071 |
| C7 | 0.623 | 0.608 | 0.876 |
| C8 | 2.035 | 1.101 | 0.482 |
| C9 | 1.626 | 2.510 | 0.969 |
| C10 | 0.164 | 2.079 | 0.774 |
| O11 | -0.848 | 2.561 | 1.619 |
| C12 | -1.477 | -0.419 | -0.019 |
| C13 | -2.151 | -1.382 | -0.755 |
| H14 | 0.513 | -3.177 | -1.851 |
| H15 | 1.707 | -1.452 | -0.543 |
| H16 | 0.629 | 0.327 | 1.934 |
| H17 | 2.167 | 1.078 | -0.599 |
| H18 | 2.888 | 0.628 | 0.959 |
| H19 | 1.847 | 2.633 | 2.030 |
| H20 | 1.982 | 3.377 | 0.421 |
| H21 | -0.168 | 2.291 | -0.242 |
| H22 | -0.554 | 2.459 | 2.527 |
| H23 | -2.032 | 0.357 | 0.491 |
| H24 | -3.228 | -1.365 | -0.826 |

Bonds of each atom but hydrogen, with their lengths:
N1: C2 1.158
C2: N1 1.158, C3 1.433
C3: C2 1.433, C4 1.395, C13 1.396
C4: C3 1.395, C5 1.387, H14 1.079
C5: C4 1.387, C6 1.396, H15 1.083
C6: C5 1.396, C7 1.495, C12 1.397
C7: C6 1.495, C8 1.547, C10 1.544, H16 1.095
C8: C7 1.547, C9 1.546, H17 1.089, H18 1.086
C9: C8 1.546, C10 1.537, H19 1.091, H20 1.086
C10: C7 1.544, C9 1.537, O11 1.404, H21 1.090
O11: C10 1.404, H22 0.960
C12: C6 1.397, C13 1.387, H23 1.082
C13: C3 1.396, C12 1.387, H24 1.079

Angles: N1–C2–C3 180°, C2–C3–C4 120°, C2–C3–C13 120°, C4–C3–C13 120°, C3–C4–C5 120°, C4–C5–C6 121°, C5–C6–C7 121°, C5–C6–C12 119°, C7–C6–C12 120°, C6–C7–C8 121°, C6–C7–C10 119°, C8–C7–C10 87°, C7–C8–C9 88°, C8–C9–C10 87°, C7–C10–C9 89°, C7–C10–O11 120°, C9–C10–O11 121°, C6–C12–C13 121°, C3–C13–C12 120°

**CCC(=S)SC**

| atom | x (Å) | y (Å) | z (Å) |
| --- | --- | --- | --- |
| C1 | 2.027 | -0.204 | 0.943 |
| C2 | 1.021 | -1.064 | 0.180 |
| C3 | -0.335 | -0.399 | 0.139 |
| S4 | -1.336 | -0.352 | 1.425 |
| S5 | -0.639 | 0.332 | -1.397 |
| C6 | -2.229 | 1.117 | -1.159 |
| H7 | 2.147 | 0.766 | 0.461 |
| H8 | 2.997 | -0.696 | 0.970 |
| H9 | 1.686 | -0.044 | 1.963 |
| H10 | 0.904 | -2.027 | 0.674 |
| H11 | 1.376 | -1.243 | -0.837 |
| H12 | -2.482 | 1.586 | -2.106 |
| H13 | -2.164 | 1.858 | -0.367 |
| H14 | -2.972 | 0.371 | -0.891 |

Bonds of each atom but hydrogen, with their lengths:
C1: C2 1.528, H7 1.090, H8 1.088, H9 1.087
C2: C1 1.528, C3 1.511, H10 1.089, H11 1.092
C3: C2 1.511, S4 1.630, S5 1.728
S4: C3 1.630
S5: C3 1.728, C6 1.789
C6: S5 1.789, H12 1.087, H13 1.087, H14 1.086

Angles: C1–C2–C3 111°, C2–C3–S4 123°, C2–C3–S5 112°, S4–C3–S5 126°, C3–S5–C6 103°

**FC(F)[C@H]1O[C@@H]1F**

| atom | x (Å) | y (Å) | z (Å) |
| --- | --- | --- | --- |
| F1 | 0.125 | -0.578 | -1.761 |
| C2 | -0.826 | -0.045 | -0.961 |
| F3 | -1.137 | 1.183 | -1.444 |
| C4 | -0.309 | 0.113 | 0.438 |
| O5 | 0.239 | -1.082 | 1.028 |
| C6 | 1.101 | -0.029 | 0.758 |
| F7 | 1.576 | 0.613 | 1.842 |
| H8 | -1.712 | -0.676 | -1.020 |
| H9 | -0.931 | 0.704 | 1.098 |
| H10 | 1.873 | -0.201 | 0.023 |

Bonds of each atom but hydrogen, with their lengths:
F1: C2 1.352
C2: F1 1.352, F3 1.356, C4 1.500, H8 1.089
F3: C2 1.356
C4: C2 1.500, O5 1.441, C6 1.453, H9 1.082
O5: C4 1.441, C6 1.387
C6: C4 1.453, O5 1.387, F7 1.346, H10 1.080
F7: C6 1.346

Angles: F1–C2–F3 108°, F1–C2–C4 111°, F3–C2–C4 108°, C2–C4–O5 115°, C2–C4–C6 122°, O5–C4–C6 57°, C4–O5–C6 62°, C4–C6–O5 61°, C4–C6–F7 118°, O5–C6–F7 115°

**COc1ccc(CC[C@H](Cl)C(C)=O)cc1**

| atom | x (Å) | y (Å) | z (Å) |
| --- | --- | --- | --- |
| C1 | -2.742 | -3.879 | 0.493 |
| O2 | -1.642 | -3.425 | 1.257 |
| C3 | -0.785 | -2.563 | 0.648 |
| C4 | 0.314 | -2.161 | 1.410 |
| C5 | 1.244 | -1.287 | 0.878 |
| C6 | 1.110 | -0.787 | -0.424 |
| C7 | 2.102 | 0.203 | -0.973 |
| C8 | 1.986 | 1.578 | -0.314 |
| C9 | 0.603 | 2.180 | -0.422 |
| Cl10 | 0.169 | 2.486 | -2.144 |
| C11 | 0.465 | 3.507 | 0.323 |
| C12 | -0.917 | 4.091 | 0.426 |
| O13 | 1.432 | 4.027 | 0.828 |
| C14 | 0.011 | -1.197 | -1.166 |
| C15 | -0.938 | -2.080 | -0.647 |
| H16 | -2.408 | -4.405 | -0.403 |
| H17 | -3.289 | -4.563 | 1.133 |
| H18 | -3.392 | -3.051 | 0.204 |
| H19 | 0.420 | -2.551 | 2.412 |
| H20 | 2.094 | -0.989 | 1.479 |
| H21 | 3.118 | -0.163 | -0.818 |
| H22 | 1.959 | 0.302 | -2.049 |
| H23 | 2.210 | 1.498 | 0.752 |
| H24 | 2.712 | 2.272 | -0.735 |
| H25 | -0.155 | 1.484 | -0.063 |
| H26 | -1.332 | 4.262 | -0.566 |
| H27 | -0.877 | 5.021 | 0.982 |
| H28 | -1.572 | 3.382 | 0.934 |
| H29 | -0.119 | -0.820 | -2.173 |
| H30 | -1.776 | -2.376 | -1.259 |

Bonds of each atom but hydrogen, with their lengths:
C1: O2 1.414, H16 1.091, H17 1.085, H18 1.092
O2: C1 1.414, C3 1.360
C3: O2 1.360, C4 1.396, C15 1.391
C4: C3 1.396, C5 1.383, H19 1.080
C5: C4 1.383, C6 1.401, H20 1.083
C6: C5 1.401, C7 1.505, C14 1.388
C7: C6 1.505, C8 1.529, H21 1.091, H22 1.090
C8: C7 1.529, C9 1.512, H23 1.092, H24 1.089
C9: C8 1.512, Cl10 1.802, C11 1.528, H25 1.090
Cl10: C9 1.802
C11: C9 1.528, C12 1.504, O13 1.209
C12: C11 1.504, H26 1.089, H27 1.084, H28 1.091
O13: C11 1.209
C14: C6 1.388, C15 1.396, H29 1.083
C15: C3 1.391, C14 1.396, H30 1.079

Angles: C1–O2–C3 117°, O2–C3–C4 116°, O2–C3–C15 125°, C4–C3–C15 120°, C3–C4–C5 120°, C4–C5–C6 121°, C5–C6–C7 121°, C5–C6–C14 118°, C7–C6–C14 121°, C6–C7–C8 113°, C7–C8–C9 113°, C8–C9–Cl10 111°, C8–C9–C11 113°, Cl10–C9–C11 107°, C9–C11–C12 117°, C9–C11–O13 120°, C12–C11–O13 123°, C6–C14–C15 122°, C3–C15–C14 119°

**COc1ccc(/C=C\C(=O)OCCC(=O)O)cc1**

| atom | x (Å) | y (Å) | z (Å) |
| --- | --- | --- | --- |
| C1 | -0.580 | -3.781 | 0.583 |
| O2 | 0.452 | -3.133 | -0.152 |
| C3 | 0.105 | -1.989 | -0.817 |
| C4 | 1.076 | -1.465 | -1.671 |
| C5 | 0.880 | -0.230 | -2.261 |
| C6 | -0.275 | 0.511 | -1.994 |
| C7 | -0.412 | 1.897 | -2.467 |
| C8 | -0.656 | 2.952 | -1.677 |
| C9 | -0.756 | 2.940 | -0.195 |
| O10 | -1.514 | 3.647 | 0.421 |
| O11 | 0.123 | 2.110 | 0.393 |
| C12 | 0.062 | 2.083 | 1.827 |
| C13 | 1.165 | 1.159 | 2.295 |
| C14 | 0.842 | -0.287 | 2.015 |
| O15 | -0.224 | -0.800 | 2.251 |
| O16 | 1.879 | -0.955 | 1.494 |
| C17 | -1.269 | -0.066 | -1.210 |
| C18 | -1.096 | -1.316 | -0.627 |
| H19 | -0.142 | -4.698 | 0.961 |
| H20 | -1.422 | -4.018 | -0.066 |
| H21 | -0.913 | -3.158 | 1.414 |
| H22 | 1.990 | -2.021 | -1.822 |
| H23 | 1.653 | 0.190 | -2.890 |
| H24 | -0.324 | 2.075 | -3.533 |
| H25 | -0.834 | 3.926 | -2.111 |
| H26 | 0.205 | 3.092 | 2.209 |
| H27 | -0.914 | 1.722 | 2.142 |
| H28 | 2.114 | 1.429 | 1.839 |
| H29 | 1.263 | 1.258 | 3.377 |
| H30 | 1.570 | -1.849 | 1.273 |
| H31 | -2.181 | 0.484 | -1.020 |
| H32 | -1.862 | -1.711 | 0.020 |

Bonds of each atom but hydrogen, with their lengths:
C1: O2 1.423, H19 1.084, H20 1.089, H21 1.091
O2: C1 1.423, C3 1.368
C3: O2 1.368, C4 1.395, C18 1.390
C4: C3 1.395, C5 1.383, H22 1.080
C5: C4 1.383, C6 1.398, H23 1.081
C6: C5 1.398, C7 1.471, C17 1.391
C7: C6 1.471, C8 1.340, H24 1.084
C8: C7 1.340, C9 1.485, H25 1.081
C9: C8 1.485, O10 1.206, O11 1.344
O10: C9 1.206
O11: C9 1.344, C12 1.436
C12: O11 1.436, C13 1.513, H26 1.088, H27 1.087
C13: C12 1.513, C14 1.508, H28 1.087, H29 1.091
C14: C13 1.508, O15 1.206, O16 1.339
O15: C14 1.206
O16: C14 1.339, H30 0.971
C17: C6 1.391, C18 1.390, H31 1.082
C18: C3 1.390, C17 1.390, H32 1.078

Angles: C1–O2–C3 117°, O2–C3–C4 116°, O2–C3–C18 124°, C4–C3–C18 120°, C3–C4–C5 120°, C4–C5–C6 121°, C5–C6–C7 121°, C5–C6–C17 119°, C7–C6–C17 120°, C6–C7–C8 125°, C7–C8–C9 126°, C8–C9–O10 123°, C8–C9–O11 113°, O10–C9–O11 123°, C9–O11–C12 115°, O11–C12–C13 107°, C12–C13–C14 112°, C13–C14–O15 124°, C13–C14–O16 113°, O15–C14–O16 123°, C6–C17–C18 121°, C3–C18–C17 119°